Calculated enthalpies of homolysis (isolated molecules, 298.15 K, some bonds left out, ±0.019 eV)

**N#CCC=CCO**

bond,radicals formed,enthalpy of homolysis (eV)
C-O,[CH2]C=CCC#N + hydroxyl radical ([OH]),3.457
C-H,N#CCC=C[CH]O + hydrogen atom ([H]),3.489
C-H,N#C[CH]C=CCO + hydrogen atom ([H]),3.521
C-C,[CH2]C#N + [CH]=CCO,4.091
C-C,[CH]=CCC#N + [CH2]O,4.294
O-H,N#CCC=CC[O] + hydrogen atom ([H]),4.559
C-C,[C]#N + [CH2]C=CCO,4.592
C-H,N#CCC=[C]CO + hydrogen atom ([H]),4.791
C-H,N#CC[C]=CCO + hydrogen atom ([H]),4.805

**NC(=O)C=CCO**

bond,radicals formed,enthalpy of homolysis (eV)
C-H,NC(=O)C=C[CH]O + hydrogen atom ([H]),2.988
C-O,[CH2]C=CC(N)=O + hydroxyl radical ([OH]),3.373
C-C,[CH]=CC(N)=O + [CH2]O,4.269
C-N,amino radical ([NH2]) + O=[C]C=CCO,4.270
C-C,N[C]=O + [CH]=CCO,4.341
O-H,NC(=O)C=CC[O] + hydrogen atom ([H]),4.572
C-H,NC(=O)C=[C]CO + hydrogen atom ([H]),4.606
C-H,NC(=O)[C]=CCO + hydrogen atom ([H]),4.719
N-H,[NH]C(=O)C=CCO + hydrogen atom ([H]),4.852

**OCC=CCO**

bond,radicals formed,enthalpy of homolysis (eV)
C-H,O[CH]C=CCO + hydrogen atom ([H]),3.306
C-O,hydroxyl radical ([OH]) + [CH2]C=CCO,3.429
C-C,[CH2]O + [CH]=CCO,4.235
O-H,[O]CC=CCO + hydrogen atom ([H]),4.577
C-H,OC[C]=CCO + hydrogen atom ([H]),4.692

**C#CC=CCOO**

bond,radicals formed,enthalpy of homolysis (eV)
O-O,C#CC=CC[O] + hydroxyl radical ([OH]),1.923
C-O,C#CC=C[CH2] + [O]O,2.195
C-H,C#CC=C[CH]OO + hydrogen atom ([H]),3.445
O-H,C#CC=CCO[O] + hydrogen atom ([H]),3.724
C-H,C#C[C]=CCOO + hydrogen atom ([H]),4.389
C-H,C#CC=[C]COO + hydrogen atom ([H]),4.744
C-H,[C]#CC=CCOO + hydrogen atom ([H]),5.638
C-C,[C]#C + [CH]=CCOO,6.008

**C#CCC=CCOO**

bond,radicals formed,enthalpy of homolysis (eV)
O-O,C#CCC=CC[O] + hydroxyl radical ([OH]),1.921
C-O,C#CCC=C[CH2] + [O]O,2.414
C-H,C#C[CH]C=CCOO + hydrogen atom ([H]),3.424
O-H,C#CCC=CCO[O] + hydrogen atom ([H]),3.733
C-C,C#C[CH2] + [CH]=CCOO,3.923
C-H,C#CCC=[C]COO + hydrogen atom ([H]),4.748
C-H,C#CC[C]=CCOO + hydrogen atom ([H]),4.757
C-C,[C]#C + [CH2]C=CCOO,4.778
C-H,[C]#CCC=CCOO + hydrogen atom ([H]),5.791

**C=CC=CCOO**

bond,radicals formed,enthalpy of homolysis (eV)
O-O,C=CC=CC[O] + hydroxyl radical ([OH]),1.946
C-O,[CH2]C=CC=C + [O]O,2.166
O-H,C=CC=CCO[O] + hydrogen atom ([H]),3.736
C-H,C=[C]C=CCOO + hydrogen atom ([H]),4.396
C-H,C=C[C]=CCOO + hydrogen atom ([H]),4.441
C-H,C=CC=[C]COO + hydrogen atom ([H]),4.782
C-H,[CH]=CC=CCOO + hydrogen atom ([H]),4.854
C-C,vinyl radical ([CH]=C) + [CH]=CCOO,5.060

**C=CCC=CCOO**

bond,radicals formed,enthalpy of homolysis (eV)
O-O,C=CCC=CC[O] + hydroxyl radical ([OH]),1.950
C-O,[CH2]C=CCC=C + [O]O,2.408
C-H,C=C[CH]C=CCOO + hydrogen atom ([H]),3.308
O-H,C=CCC=CCO[O] + hydrogen atom ([H]),3.724
C-C,vinyl radical ([CH]=C) + [CH2]C=CCOO,3.725
C-C,allyl radical ([CH2]C=C) + [CH]=CCOO,3.779
C-H,C=[C]CC=CCOO + hydrogen atom ([H]),4.686
C-H,C=CC[C]=CCOO + hydrogen atom ([H]),4.695
C-H,C=CCC=[C]COO + hydrogen atom ([H]),4.729
C-H,[CH]=CCC=CCOO + hydrogen atom ([H]),4.844

**CC(=O)CC=CCOO**

bond,radicals formed,enthalpy of homolysis (eV)
O-O,CC(=O)CC=CC[O] + hydroxyl radical ([OH]),2.037
C-O,[CH2]C=CCC(C)=O + [O]O,2.494
C-C,acetyl radical (C[C]=O) + [CH2]C=CCOO,3.063
C-H,CC(=O)[CH]C=CCOO + hydrogen atom ([H]),3.612
C-C,methyl radical ([CH3]) + O=[C]CC=CCOO,3.739
O-H,CC(=O)CC=CCO[O] + hydrogen atom ([H]),3.816
C-H,[CH2]C(=O)CC=CCOO + hydrogen atom ([H]),4.188
C-C,[CH2]C(C)=O + [CH]=CCOO,4.240
C-H,CC(=O)C[C]=CCOO + hydrogen atom ([H]),4.699
C-H,CC(=O)CC=[C]COO + hydrogen atom ([H]),4.702